# Conformers (calculated, isolated molecules, atoms numbered as in the SMILES, hydrogens last, ±0.004 eV)

## CC#Cc1cc(C(=O)OC)[nH]n1

conformer: shape | relative energy (eV)
1: C5-C6-C7-O8 180°; C6-C7-O9-C10 -180° | 0.000
2: C5-C6-C7-O8 -180°; C6-C7-O9-C10 -180° | 0.000
3: C5-C6-C7-O8 0°; C6-C7-O9-C10 -180° | 0.040

## CC#Cc1cc(C2CCC2)n[nH]1

conformer: shape; relative energy (eV)
1: C5-C6-C7-C8 52°; 0.000
2: C5-C6-C7-C8 -128°; 0.003
3: C5-C6-C7-C8 -126°; 0.003
4: C5-C6-C7-C8 72°; 0.047
5: C5-C6-C7-C8 -29°; 0.059

## CC#Cc1cc(CC(C)=O)n[nH]1

conformer: shape | relative energy (eV)
1: C5-C6-C7-C8 -72°; C6-C7-C8-C9 -74° | 0.000
2: C5-C6-C7-C8 -74°; C6-C7-C8-C9 -72° | 0.001
3: C5-C6-C7-C8 111°; C6-C7-C8-C9 -34° | 0.043